Computed positions (Å), relaxed positions (Å), forces (eV/Å, ±0.009) and work on the way back, half of force times distance (eV), distorted molecules. Atoms in the order of the SMILES, hydrogens last

C/C(=C/B(O)O)[N+](=O)[O-]:

Positions:
C1 1.073 1.744 0.903
C2 0.414 0.673 0.097
C3 -0.130 -0.446 0.588
B4 -0.936 -1.684 0.025
O5 -1.413 -2.276 1.087
O6 -1.086 -2.063 -1.258
N7 0.374 0.998 -1.346
O8 0.183 0.112 -2.175
O9 0.556 2.165 -1.643
H10 2.070 1.961 0.523
H11 0.503 2.670 0.859
H12 1.145 1.413 1.934
H13 -0.032 -0.495 1.669
H14 -1.993 -3.172 0.655
H15 -0.630 -1.447 -1.846

Relaxed positions:
C1 1.073 1.744 0.903
C2 0.414 0.673 0.097
C3 -0.130 -0.446 0.588
B4 -0.936 -1.684 0.025
O5 -1.510 -2.425 1.015
O6 -1.086 -2.063 -1.258
N7 0.374 0.998 -1.346
O8 0.183 0.112 -2.175
O9 0.556 2.165 -1.643
H10 2.070 1.961 0.523
H11 0.503 2.670 0.859
H12 1.145 1.413 1.934
H13 -0.032 -0.495 1.669
H14 -1.993 -3.172 0.655
H15 -0.630 -1.447 -1.846

Forces:
C1 -0.001 0.049 -0.043
C2 0.036 0.027 0.038
C3 0.417 0.583 -0.426
B4 1.607 2.185 -1.335
O5 -4.163 -6.183 -0.642
O6 -0.271 -0.379 0.153
N7 0.002 0.003 0.114
O8 -0.015 -0.032 -0.054
O9 0.006 0.006 -0.037
H10 -0.008 -0.003 0.010
H11 0.009 0.001 0.016
H12 0.003 -0.001 0.011
H13 0.003 0.004 -0.045
H14 2.372 3.717 2.178
H15 0.003 0.021 0.063

Work:
C1 0.000
C2 0.000
C3 0.000
B4 0.000
O5 0.686
O6 0.000
N7 0.000
O8 0.000
O9 0.000
H10 0.000
H11 0.000
H12 0.000
H13 0.000
H14 0.000
H15 0.000

Sum of the work: 0.686 eV. Energy above the relaxed shape: 0.812 eV

CO[C@@](O)(COC(C)=O)C1CCC1:

Positions:
C1 2.487 -0.392 -0.077
O2 1.290 -0.191 0.755
C3 0.063 -0.053 0.000
O4 -0.198 -1.172 -0.785
C5 -1.078 0.382 1.014
O6 -0.814 -0.164 2.319
C7 -0.919 -1.530 2.471
C8 -0.668 -1.890 3.831
O9 -1.139 -2.298 1.577
C10 0.106 1.136 -1.041
C11 0.793 0.997 -2.379
C12 -0.302 1.629 -3.113
C13 -1.136 1.457 -1.819
H14 2.802 0.526 -0.554
H15 3.148 -0.709 0.611
H16 2.249 -1.211 -0.779
H17 -0.594 -1.832 -0.129
H18 -0.971 1.432 1.222
H19 -2.002 0.044 0.642
H20 -1.274 -1.235 4.602
H21 -0.900 -2.975 4.006
H22 0.333 -1.714 4.219
H23 0.606 1.967 -0.572
H24 0.688 -0.241 -2.800
H25 1.790 1.112 -2.599
H26 -0.068 2.797 -3.099
H27 -0.747 1.473 -4.004
H28 -1.803 0.592 -1.956
H29 -1.780 2.262 -1.379

Relaxed positions:
C1 2.426 -0.430 -0.059
O2 1.262 -0.176 0.710
C3 0.080 -0.039 -0.046
O4 -0.228 -1.210 -0.743
C5 -1.004 0.332 0.982
O6 -0.799 -0.188 2.303
C7 -0.916 -1.503 2.474
C8 -0.673 -1.890 3.899
O9 -1.179 -2.283 1.586
C10 0.151 1.089 -1.068
C11 0.777 0.853 -2.463
C12 -0.331 1.744 -3.062
C13 -1.162 1.479 -1.789
H14 2.765 0.470 -0.574
H15 3.192 -0.747 0.642
H16 2.249 -1.220 -0.787
H17 -0.578 -1.835 -0.092
H18 -1.006 1.407 1.132
H19 -1.974 0.010 0.607
H20 -1.272 -1.273 4.564
H21 -0.904 -2.939 4.036
H22 0.375 -1.709 4.132
H23 0.597 1.960 -0.584
H24 0.654 -0.187 -2.758
H25 1.811 1.156 -2.612
H26 -0.016 2.785 -3.119
H27 -0.761 1.448 -4.016
H28 -1.792 0.600 -1.915
H29 -1.750 2.298 -1.377

Forces:
C1 -3.802 0.089 -1.289
O2 -0.640 0.397 -1.065
C3 0.512 1.812 -1.096
O4 -1.083 -1.369 2.085
C5 3.154 -1.300 0.421
O6 -0.721 -1.457 0.183
C7 0.549 2.556 -1.207
C8 -1.177 -0.742 4.528
O9 -0.335 -0.300 -0.643
C10 1.656 -1.062 0.751
C11 -0.746 -7.283 -2.108
C12 0.181 6.492 3.664
C13 -2.581 0.244 0.213
H14 -0.021 0.105 -0.195
H15 2.586 -0.998 2.090
H16 0.370 0.616 0.044
H17 0.706 0.890 -1.238
H18 -0.373 0.399 -0.401
H19 -1.258 -0.084 -0.407
H20 0.752 -1.299 -1.751
H21 0.127 1.147 -0.207
H22 0.322 0.061 -0.700
H23 -0.409 0.683 0.582
H24 0.265 2.953 1.609
H25 2.273 1.109 -0.117
H26 -0.393 -1.901 -0.393
H27 -0.863 -1.384 -2.913
H28 0.387 -0.022 0.359
H29 0.564 -0.353 -0.797

Work:
C1 0.103
O2 0.036
C3 0.042
O4 0.086
C5 0.142
O6 0.011
C7 0.034
C8 0.157
O9 0.002
C10 0.052
C11 0.619
C12 0.464
C13 0.039
H14 -0.001
H15 0.108
H16 -0.003
H17 -0.019
H18 0.020
H19 -0.009
H20 0.059
H21 0.017
H22 0.037
H23 -0.004
H24 0.109
H25 0.049
H26 0.005
H27 0.041
H28 0.009
H29 0.001

Sum of the work: 2.207 eV. Energy above the relaxed shape: 2.387 eV